**Electron affinities of radicals (computed, isolated molecules, 298.15 K, from a machine-learned potential, ±0.02 eV)**

radical	anion	electron affinity (eV)
C[Si](C)(C)C(Cl)CC[S]	C[Si](C)(C)C(Cl)CC[S-]	2.313
C[Si](C)(C)CCC(Cl)CC[O]	C[Si](C)(C)CCC(Cl)CC[O-]	2.448